Effects of one substituent (calculated, isolated molecules, 298.15 K, from a machine-learned potential, ±0.5 kcal/mol)

Bond dissociation enthalpy:

substituent	molecule	product	bond dissociation enthalpy (kcal/mol)
tert-butyl	C=Cc1ccc(C(C)(C)C)cc1	C=Cc1[c]cc(C(C)(C)C)cc1 + [H]	111.8
benzyl	C=Cc1ccc(Cc2ccccc2)cc1	C=Cc1[c]cc(Cc2ccccc2)cc1 + [H]	112.0
aminomethyl	C=Cc1ccc(CN)cc1	C=Cc1[c]cc(CN)cc1 + [H]	112.0
ethyl	C=Cc1ccc(CC)cc1	C=Cc1[c]cc(CC)cc1 + [H]	112.0
amino	C=Cc1ccc(N)cc1	C=Cc1[c]cc(N)cc1 + [H]	112.0
vinyl	C=Cc1ccc(C=C)cc1	C=Cc1[c]cc(C=C)cc1 + [H]	112.1
acetyl	C=Cc1ccc(C(C)=O)cc1	C=Cc1[c]cc(C(C)=O)cc1 + [H]	112.1
H	styrene (C=Cc1ccccc1)	C=Cc1[c]cccc1 + [H]	112.1
methoxy	C=Cc1ccc(OC)cc1	C=Cc1[c]cc(OC)cc1 + [H]	112.1
hydroxy	C=Cc1ccc(O)cc1	C=Cc1[c]cc(O)cc1 + [H]	112.2
bromo	C=Cc1ccc(Br)cc1	C=Cc1[c]cc(Br)cc1 + [H]	112.3
carbamoyl	C=Cc1ccc(C(N)=O)cc1	C=Cc1[c]cc(C(N)=O)cc1 + [H]	112.3
acetamido	C=Cc1ccc(NC(C)=O)cc1	C=Cc1[c]cc(NC(C)=O)cc1 + [H]	112.3
acetoxy	C=Cc1ccc(OC(C)=O)cc1	C=Cc1[c]cc(OC(C)=O)cc1 + [H]	112.4
methoxycarbonyl	C=Cc1ccc(C(=O)OC)cc1	C=Cc1[c]cc(C(=O)OC)cc1 + [H]	112.4
chloro	C=Cc1ccc(Cl)cc1	C=Cc1[c]cc(Cl)cc1 + [H]	112.4
dimethylamino	C=Cc1ccc(N(C)C)cc1	C=Cc1[c]cc(N(C)C)cc1 + [H]	112.4
fluoro	C=Cc1ccc(F)cc1	C=Cc1[c]cc(F)cc1 + [H]	112.4
carboxy	C=Cc1ccc(C(=O)O)cc1	C=Cc1[c]cc(C(=O)O)cc1 + [H]	112.5
formyl	C=Cc1ccc(C=O)cc1	C=Cc1[c]cc(C=O)cc1 + [H]	112.5
methylsulfonyl	C=Cc1ccc(S(C)(=O)=O)cc1	C=Cc1[c]cc(S(C)(=O)=O)cc1 + [H]	112.6
trifluoromethyl	C=Cc1ccc(C(F)(F)F)cc1	C=Cc1[c]cc(C(F)(F)F)cc1 + [H]	112.7
cyclopropyl	C=Cc1ccc(C2CC2)cc1	C=Cc1[c]cc(C2CC2)cc1 + [H]	112.7
methylthio	C=Cc1ccc(SC)cc1	C=Cc1[c]cc(SC)cc1 + [H]	112.7
isopropyl	C=Cc1ccc(C(C)C)cc1	C=Cc1[c]cc(C(C)C)cc1 + [H]	112.7
methyl	C=Cc1ccc(C)cc1	C=Cc1[c]cc(C)cc1 + [H]	112.7
hydroxymethyl	C=Cc1ccc(CO)cc1	C=Cc1[c]cc(CO)cc1 + [H]	112.8
nitro	C=Cc1ccc([N+](=O)[O-])cc1	C=Cc1[c]cc([N+](=O)[O-])cc1 + [H]	112.8
phenyl	C=Cc1ccc(-c2ccccc2)cc1	C=Cc1[c]cc(-c2ccccc2)cc1 + [H]	112.8
mercapto	C=Cc1ccc(S)cc1	C=Cc1[c]cc(S)cc1 + [H]	112.9
carboxymethyl	C=Cc1ccc(CC(=O)O)cc1	C=Cc1[c]cc(CC(=O)O)cc1 + [H]	113.0
ethynyl	C#Cc1ccc(C=C)cc1	C#Cc1c[c]c(C=C)cc1 + [H]	113.1
cyano	C=Cc1ccc(C#N)cc1	C=Cc1[c]cc(C#N)cc1 + [H]	113.6

substituent	molecule	product	bond dissociation enthalpy (kcal/mol)
hydroxymethyl	CC(C)(C)C1CCN(CO)C1	CC(C)(C)C1[CH]CN(CO)C1 + [H]	97.2
H	CC(C)(C)C1CCNC1	CC(C)(C)C1[CH]CNC1 + [H]	97.2
isopropyl	CC(C)N1CCC(C(C)(C)C)C1	CC(C)N1C[CH]C(C(C)(C)C)C1 + [H]	97.3
tert-butyl	CC(C)(C)C1CCN(C(C)(C)C)C1	CC(C)(C)C1[CH]CN(C(C)(C)C)C1 + [H]	97.3
ethynyl	C#CN1CCC(C(C)(C)C)C1	C#CN1C[CH]C(C(C)(C)C)C1 + [H]	97.3
hydroxy	CC(C)(C)C1CCN(O)C1	CC(C)(C)C1[CH]CN(O)C1 + [H]	97.4
aminomethyl	CC(C)(C)C1CCN(CN)C1	CC(C)(C)C1[CH]CN(CN)C1 + [H]	97.4
trifluoromethyl	CC(C)(C)C1CCN(C(F)(F)F)C1	CC(C)(C)C1[CH]CN(C(F)(F)F)C1 + [H]	97.4
ethyl	CCN1CCC(C(C)(C)C)C1	CCN1C[CH]C(C(C)(C)C)C1 + [H]	97.4
dimethylamino	CN(C)N1CCC(C(C)(C)C)C1	CN(C)N1C[CH]C(C(C)(C)C)C1 + [H]	97.5
amino	CC(C)(C)C1CCN(N)C1	CC(C)(C)C1[CH]CN(N)C1 + [H]	97.5
cyclopropyl	CC(C)(C)C1CCN(C2CC2)C1	CC(C)(C)C1[CH]CN(C2CC2)C1 + [H]	97.5
mercapto	CC(C)(C)C1CCN(S)C1	CC(C)(C)C1[CH]CN(S)C1 + [H]	97.5
methyl	CN1CCC(C(C)(C)C)C1	CN1C[CH]C(C(C)(C)C)C1 + [H]	97.5
vinyl	C=CN1CCC(C(C)(C)C)C1	C=CN1C[CH]C(C(C)(C)C)C1 + [H]	97.5
methoxy	CON1CCC(C(C)(C)C)C1	CON1C[CH]C(C(C)(C)C)C1 + [H]	97.6
acetoxy	CC(=O)ON1CCC(C(C)(C)C)C1	CC(=O)ON1C[CH]C(C(C)(C)C)C1 + [H]	97.6
benzyl	CC(C)(C)C1CCN(Cc2ccccc2)C1	CC(C)(C)C1[CH]CN(Cc2ccccc2)C1 + [H]	97.6
methylsulfonyl	CC(C)(C)C1CCN(S(C)(=O)=O)C1	CC(C)(C)C1[CH]CN(S(C)(=O)=O)C1 + [H]	97.6
bromo	CC(C)(C)C1CCN(Br)C1	CC(C)(C)C1[CH]CN(Br)C1 + [H]	97.6
chloro	CC(C)(C)C1CCN(Cl)C1	CC(C)(C)C1[CH]CN(Cl)C1 + [H]	97.6
fluoro	CC(C)(C)C1CCN(F)C1	CC(C)(C)C1[CH]CN(F)C1 + [H]	97.7
cyano	CC(C)(C)C1CCN(C#N)C1	CC(C)(C)C1[CH]CN(C#N)C1 + [H]	97.8
phenyl	CC(C)(C)C1CCN(c2ccccc2)C1	CC(C)(C)C1[CH]CN(c2ccccc2)C1 + [H]	97.9
nitro	CC(C)(C)C1CCN([N+](=O)[O-])C1	CC(C)(C)C1[CH]CN([N+](=O)[O-])C1 + [H]	98.0
acetyl	CC(=O)N1CCC(C(C)(C)C)C1	CC(=O)N1C[CH]C(C(C)(C)C)C1 + [H]	98.0
acetamido	CC(=O)NN1CCC(C(C)(C)C)C1	CC(=O)NN1C[CH]C(C(C)(C)C)C1 + [H]	98.1
formyl	CC(C)(C)C1CCN(C=O)C1	CC(C)(C)C1[CH]CN(C=O)C1 + [H]	98.1
carboxy	CC(C)(C)C1CCN(C(=O)O)C1	CC(C)(C)C1[CH]CN(C(=O)O)C1 + [H]	98.1
methylthio	CSN1CCC(C(C)(C)C)C1	CSN1C[CH]C(C(C)(C)C)C1 + [H]	98.1
methoxycarbonyl	COC(=O)N1CCC(C(C)(C)C)C1	COC(=O)N1C[CH]C(C(C)(C)C)C1 + [H]	98.2
carbamoyl	CC(C)(C)C1CCN(C(N)=O)C1	CC(C)(C)C1[CH]CN(C(N)=O)C1 + [H]	98.4

Proton affinity:

substituent	molecule	product	proton affinity (kcal/mol)
cyano	N#Cc1cccc(Br)n1	N#Cc1cccc(Br)[nH+]1	204.0
nitro	O=[N+]([O-])c1cccc(Br)n1	O=[N+]([O-])c1cccc(Br)[nH+]1	204.4
fluoro	Fc1cccc(Br)n1	Fc1cccc(Br)[nH+]1	206.4
trifluoromethyl	FC(F)(F)c1cccc(Br)n1	FC(F)(F)c1cccc(Br)[nH+]1	207.1
methylsulfonyl	CS(=O)(=O)c1cccc(Br)n1	CS(=O)(=O)c1cccc(Br)[nH+]1	210.4
chloro	Clc1cccc(Br)n1	Clc1cccc(Br)[nH+]1	210.8
bromo	Brc1cccc(Br)n1	Brc1cccc(Br)[nH+]1	211.8
hydroxy	Oc1cccc(Br)n1	Oc1cccc(Br)[nH+]1	212.8
formyl	O=Cc1cccc(Br)n1	O=Cc1cccc(Br)[nH+]1	212.9
carboxy	O=C(O)c1cccc(Br)n1	O=C(O)c1cccc(Br)[nH+]1	213.8
mercapto	Sc1cccc(Br)n1	Sc1cccc(Br)[nH+]1	214.6
carbamoyl	NC(=O)c1cccc(Br)n1	NC(=O)c1cccc(Br)[nH+]1	214.7
H	2-bromopyridine (Brc1ccccn1)	Brc1cccc[nH+]1	216.5
acetyl	CC(=O)c1cccc(Br)n1	CC(=O)c1cccc(Br)[nH+]1	216.9
ethynyl	C#Cc1cccc(Br)n1	C#Cc1cccc(Br)[nH+]1	217.4
methoxy	COc1cccc(Br)n1	COc1cccc(Br)[nH+]1	217.4
methylthio	CSc1cccc(Br)n1	CSc1cccc(Br)[nH+]1	218.3
vinyl	C=Cc1cccc(Br)n1	C=Cc1cccc(Br)[nH+]1	219.2
acetoxy	CC(=O)Oc1cccc(Br)n1	CC(=O)Oc1cccc(Br)[nH+]1	219.7
methoxycarbonyl	COC(=O)c1cccc(Br)n1	COC(=O)c1cccc(Br)[nH+]1	220.1
amino	Nc1cccc(Br)n1	Nc1cccc(Br)[nH+]1	220.6
ethyl	CCc1cccc(Br)n1	CCc1cccc(Br)[nH+]1	221.3
cyclopropyl	Brc1cccc(C2CC2)n1	Brc1cccc(C2CC2)[nH+]1	221.4
isopropyl	CC(C)c1cccc(Br)n1	CC(C)c1cccc(Br)[nH+]1	222.1
hydroxymethyl	OCc1cccc(Br)n1	OCc1cccc(Br)[nH+]1	222.3
phenyl	Brc1cccc(-c2ccccc2)n1	Brc1cccc(-c2ccccc2)[nH+]1	222.9
tert-butyl	CC(C)(C)c1cccc(Br)n1	CC(C)(C)c1cccc(Br)[nH+]1	223.3
benzyl	Brc1cccc(Cc2ccccc2)n1	Brc1cccc(Cc2ccccc2)[nH+]1	226.1
dimethylamino	CN(C)c1cccc(Br)n1	CN(C)c1cccc(Br)[nH+]1	226.7
aminomethyl	NCc1cccc(Br)n1	NCc1cccc(Br)[nH+]1	228.2